Isomers of C11H12O4S, computed (isolated molecules, 298.15 K, ±1.1 kJ/mol)

isomer,relative enthalpy (kJ/mol)
CS(=O)(=O)C(=O)/C=C\[C@H](O)c1ccccc1,9
CS(=O)(=O)C(=O)/C=C/[C@H](O)c1ccccc1,0